**Deprotonation enthalpies of COC(=O)CC(O)CF (calculated, isolated molecules, 298.15 K, ±0.02 eV)**

ion formed: atom | deprotonation enthalpy (eV)
COC(=O)[CH-]C(O)CF: C | 15.548
COC(=O)CC([O-])CF: O | 15.787